**Computed proton affinities (gas phase, 298.15 K, ±1.9 kJ/mol)**

C#Cc1nnsn1

ion formed	atom	proton affinity (kJ/mol)
C#Cc1nsn[nH+]1	N	822.2
C#Cc1n[nH+]sn1	N	783.3
C#Cc1nns[nH+]1	N	778.1

C#Cc1noc(C(=O)SC)n1

ion formed	atom	proton affinity (kJ/mol)
C#Cc1noc(C(=O)SC)[nH+]1	N	843.0
C#Cc1noc(C(=[OH+])SC)n1	O	809.5
C#Cc1nc(C(=O)SC)o[nH+]1	N	809.4
C#Cc1noc(C(=O)[SH+]C)n1	S	749.1

C#Cc1noc(Cl)n1

ion formed	atom	proton affinity (kJ/mol)
C#Cc1noc(Cl)[nH+]1	N	812.3
C#Cc1nc(Cl)o[nH+]1	N	795.8